Conformers (computed, gas phase, atoms numbered as in the SMILES, hydrogens last, machine-learned potential, ±0.1 kcal/mol)

**C1CO[C@@H](/N=N/[C@@H]2CC[C@H]3SCO[C@@H]3N2)C1**

| conformer | shape | energy above the lowest (kcal/mol) |
| --- | --- | --- |
| 1 | O3-C4-N5-N6 -127°; N5-N6-C7-C8 -93°; N6 on C7 equatorial; S11 on C10 equatorial; O13 on C14 equatorial | 0.00 |
| 2 | O3-C4-N5-N6 15°; N5-N6-C7-C8 101°; N6 on C7 equatorial; S11 on C10 equatorial; O13 on C14 equatorial | 0.01 |
| 3 | O3-C4-N5-N6 -133°; N5-N6-C7-C8 -131°; N6 on C7 equatorial; S11 on C10 equatorial; O13 on C14 equatorial | 0.45 |
| 4 | O3-C4-N5-N6 -128°; N5-N6-C7-C8 -165°; N6 on C7 equatorial; S11 on C10 equatorial; O13 on C14 equatorial | 0.54 |
| 5 | O3-C4-N5-N6 -120°; N5-N6-C7-C8 -106°; N6 on C7 equatorial; S11 on C10 equatorial; O13 on C14 equatorial | 0.64 |

**C1CO[C@@H](/N=N/[C@@H]2CC[C@H]3SCO[C@H]3N2)C1**

| conformer | shape | energy above the lowest (kcal/mol) |
| --- | --- | --- |
| 1 | O3-C4-N5-N6 -133°; N5-N6-C7-C8 131°; N6 on C7 axial; S11 on C10 axial; O13 on C14 equatorial | 0.00 |
| 2 | O3-C4-N5-N6 -135°; N5-N6-C7-C8 139°; N6 on C7 equatorial; S11 on C10 equatorial; O13 on C14 axial | 0.05 |
| 3 | O3-C4-N5-N6 17°; N5-N6-C7-C8 -112°; N6 on C7 axial; S11 on C10 axial; O13 on C14 equatorial | 0.38 |
| 4 | O3-C4-N5-N6 -129°; N5-N6-C7-C8 -96°; N6 on C7 equatorial; S11 on C10 equatorial; O13 on C14 axial | 1.18 |
| 5 | O3-C4-N5-N6 -134°; N5-N6-C7-C8 -129°; N6 on C7 equatorial; S11 on C10 equatorial; O13 on C14 axial | 1.25 |

**C1CO[C@@H](/N=N/[C@H]2CC[C@@H]3SCO[C@H]3N2)C1**

| conformer | shape | energy above the lowest (kcal/mol) |
| --- | --- | --- |
| 1 | O3-C4-N5-N6 -130°; N5-N6-C7-C8 -101°; N6 on C7 equatorial; S11 on C10 equatorial; O13 on C14 equatorial | 0.00 |
| 2 | O3-C4-N5-N6 17°; N5-N6-C7-C8 105°; N6 on C7 equatorial; S11 on C10 equatorial; O13 on C14 equatorial | 0.38 |
| 3 | O3-C4-N5-N6 16°; N5-N6-C7-C8 178°; N6 on C7 equatorial; S11 on C10 equatorial; O13 on C14 equatorial | 0.88 |
| 4 | O3-C4-N5-N6 -128°; N5-N6-C7-C8 102°; N6 on C7 equatorial; S11 on C10 equatorial; O13 on C14 equatorial | 0.96 |
| 5 | O3-C4-N5-N6 -123°; N5-N6-C7-C8 120°; N6 on C7 equatorial; S11 on C10 equatorial; O13 on C14 equatorial | 1.00 |

**C1CO[C@@H](NC[C@@H]2CC[C@@H]3OCC[C@H]3C2)C1**

| conformer | shape | energy above the lowest (kcal/mol) |
| --- | --- | --- |
| 1 | O3-C4-N5-C6 -59°; C4-N5-C6-C7 -177°; N5-C6-C7-C8 -66°; C6 on C7 axial; O11 on C10 equatorial; C13 on C14 equatorial | 0.00 |
| 2 | O3-C4-N5-C6 -57°; C4-N5-C6-C7 -81°; N5-C6-C7-C8 -63°; C6 on C7 axial; O11 on C10 equatorial; C13 on C14 equatorial | 0.17 |
| 3 | O3-C4-N5-C6 -160°; C4-N5-C6-C7 180°; N5-C6-C7-C8 -177°; C6 on C7 axial; O11 on C10 equatorial; C13 on C14 equatorial | 0.55 |
| 4 | O3-C4-N5-C6 -140°; C4-N5-C6-C7 -76°; N5-C6-C7-C8 -60°; C6 on C7 axial; O11 on C10 equatorial; C13 on C14 equatorial | 1.77 |
| 5 | O3-C4-N5-C6 -167°; C4-N5-C6-C7 55°; N5-C6-C7-C8 175°; C6 on C7 axial; O11 on C10 equatorial; C13 on C14 equatorial | 1.96 |

**C1CO[C@@H](NC[C@@H]2CC[C@H]3OCC[C@H]3C2)C1**

| conformer | shape | energy above the lowest (kcal/mol) |
| --- | --- | --- |
| 1 | O3-C4-N5-C6 -65°; C4-N5-C6-C7 67°; N5-C6-C7-C8 178°; C6 on C7 equatorial; O11 on C10 equatorial; C13 on C14 axial | 0.00 |
| 2 | O3-C4-N5-C6 -68°; C4-N5-C6-C7 178°; N5-C6-C7-C8 -172°; C6 on C7 axial; O11 on C10 axial; C13 on C14 equatorial | 0.81 |
| 3 | O3-C4-N5-C6 -158°; C4-N5-C6-C7 -177°; N5-C6-C7-C8 -62°; C6 on C7 equatorial; O11 on C10 equatorial; C13 on C14 axial | 1.47 |
| 4 | O3-C4-N5-C6 53°; C4-N5-C6-C7 94°; N5-C6-C7-C8 180°; C6 on C7 axial; O11 on C10 axial; C13 on C14 equatorial | 1.56 |
| 5 | O3-C4-N5-C6 -166°; C4-N5-C6-C7 58°; N5-C6-C7-C8 177°; C6 on C7 equatorial; O11 on C10 equatorial; C13 on C14 axial | 2.16 |

**C1CO[C@@H](NC[C@H]2CC[C@@H]3OCC[C@@H]3C2)C1**

| conformer | shape | energy above the lowest (kcal/mol) |
| --- | --- | --- |
| 1 | O3-C4-N5-C6 -60°; C4-N5-C6-C7 -168°; N5-C6-C7-C8 -60°; C6 on C7 equatorial; O11 on C10 equatorial; C13 on C14 axial | 0.00 |
| 2 | O3-C4-N5-C6 -56°; C4-N5-C6-C7 -75°; N5-C6-C7-C8 179°; C6 on C7 axial; O11 on C10 axial; C13 on C14 equatorial | 0.15 |
| 3 | O3-C4-N5-C6 -160°; C4-N5-C6-C7 -178°; N5-C6-C7-C8 60°; C6 on C7 axial; O11 on C10 axial; C13 on C14 equatorial | 0.61 |
| 4 | O3-C4-N5-C6 -164°; C4-N5-C6-C7 179°; N5-C6-C7-C8 176°; C6 on C7 axial; O11 on C10 axial; C13 on C14 equatorial | 1.59 |
| 5 | O3-C4-N5-C6 -81°; C4-N5-C6-C7 69°; N5-C6-C7-C8 -80°; C6 on C7 equatorial; O11 on C10 equatorial; C13 on C14 axial | 2.09 |